**Calculated electron affinities of radicals (gas phase, 298.15 K, machine-learned potential, ±0.5 kcal/mol)**

| radical | anion | electron affinity (kcal/mol) |
| --- | --- | --- |
| CC([CH]C(=O)O)CF | CC([CH-]C(=O)O)CF | 47.3 |
| CC(CF)CC([O])=O | CC(CF)CC(=O)[O-] | 82.8 |
| CC([CH]C(N)=O)CF | CC([CH-]C(N)=O)CF | 40.5 |
| CC(CF)CC([NH])=O | CC(CF)CC([NH-])=O | 70.3 |
| CC(CF)C[S] | CC(CF)C[S-] | 51.7 |
| CC(C[S])CBr | CC(C[S-])CBr | 53.9 |
| CC(C[S])CC(=O)O | CC(C[S-])CC(=O)O | 52.2 |
| CC([CH]C(=O)O)CS | CC([CH-]C(=O)O)CS | 46.9 |
| CC(CS)CC([O])=O | CC(CS)CC(=O)[O-] | 85.3 |
| CC(C[S])CC(F)(F)F | CC(C[S-])CC(F)(F)F | 54.3 |